Distorted molecules: computed positions (Å) and forces (eV/Å, ±0.009); atoms in the order of the SMILES, hydrogens last

NC(=O)/C=C/[C@H]1C[C@@H]1[SiH3]:

Energy above the relaxed shape: 0.739 eV

20
positions, forces
N -3.492 -1.536 -0.148 -2.770 -1.132 -0.746
C -2.475 -1.471 0.699 -1.087 -0.525 1.684
O -2.546 -1.972 1.807 0.281 -0.454 0.401
C -1.362 -0.712 0.245 2.299 2.090 -0.636
C -0.323 -0.483 1.059 0.613 -1.469 0.857
C 0.963 0.183 0.719 -1.458 -0.096 -2.070
C 2.048 -0.458 -0.100 -1.524 1.306 0.123
C 1.200 0.695 -0.743 2.759 0.362 2.884
Si 2.085 2.326 -1.037 0.431 -1.105 2.582
H -4.393 -1.996 0.075 1.412 0.490 0.172
H -3.514 -0.985 -0.958 0.190 0.602 -0.991
H -1.354 -0.137 -0.685 -0.356 -0.618 -0.003
H -0.381 -0.984 2.063 0.099 0.600 -0.960
H 1.320 0.737 1.517 0.686 1.409 1.193
H 1.760 -1.419 -0.396 0.180 -1.335 -0.650
H 3.038 -0.282 0.273 0.311 0.007 -0.304
H 0.524 0.414 -1.472 -1.337 -0.838 -1.160
H 2.876 2.268 -2.198 0.650 0.060 -1.343
H 1.155 3.403 -1.011 -0.655 0.874 -0.228
H 3.068 2.558 0.144 -0.724 -0.227 -0.805

Bond to hydrogen, length, relaxed length, force on H away from its neighbour:
N1–H10 1.036 1.003 -1.409
N1–H11 0.980 1.000 1.153
C4–H12 1.093 1.083 -0.325
C5–H13 1.124 1.085 -1.131
C6–H14 1.035 1.084 1.911
C7–H15 1.046 1.080 1.361
C7–H16 1.072 1.081 0.183
C8–H17 1.033 1.082 1.921
Si9–H18 1.406 1.476 1.472
Si9–H19 1.423 1.477 1.085
Si9–H20 1.554 1.478 -1.104

O=C(O)C[C@H](CBr)C(=O)O:

Energy above the relaxed shape: 3.917 eV

17
positions, forces
O 1.567 1.442 -1.261 -3.424 2.571 0.060
C 0.388 1.825 -1.042 0.695 -3.124 0.032
O -0.333 2.883 -1.576 0.107 -2.938 2.659
C -0.522 0.931 -0.151 -1.024 3.639 0.393
C 0.120 -0.214 0.475 4.489 -1.271 -4.063
C 0.513 -1.382 -0.615 -3.425 1.410 3.098
Br -1.133 -2.039 -1.367 -0.204 -0.351 -0.266
C -0.686 -0.729 1.498 5.933 -5.891 2.259
O -1.566 -0.331 2.074 -5.995 2.912 2.436
O -0.022 -1.959 2.118 14.632 8.734 -17.363
H 0.281 3.226 -2.151 2.072 1.975 -2.482
H -1.475 0.641 -0.635 0.547 0.517 0.033
H -0.774 1.641 0.718 -0.172 -0.841 -1.242
H 1.190 0.081 0.733 -1.467 -0.401 0.653
H 0.987 -2.171 -0.128 0.823 -1.098 0.529
H 1.001 -0.889 -1.343 1.912 1.155 -2.454
H -0.531 -2.186 2.626 -15.501 -6.994 15.719

Bond to hydrogen, length, relaxed length, force on H away from its neighbour:
O3–H11 0.908 0.966 3.717
C4–H12 1.108 1.090 -0.620
C4–H13 1.150 1.090 -1.420
C5–H14 1.140 1.095 -1.333
C6–H15 1.041 1.083 1.454
C6–H16 1.006 1.084 3.271
O10–H17 0.754 0.966 23.157